Calculated reaction energies (isolated molecules, 298.15 K, ±0.6 kcal/mol)

reaction	type	heat of reaction (kcal/mol)
CCCCCC(F)(F)F + C -> CCC + CCCC(F)(F)F	exchange of groups with methane	2.8
CCCCCC(F)(F)F + ClCl -> CC(Cl)CCCC(F)(F)F + Cl	chlorination of a saturated carbon	-31.6